# Calculated enthalpies of isomers (gas phase, 298.15 K)

## C7H15NO (±0.4 kcal/mol)

isomer: relative enthalpy (kcal/mol)
CN(C)C/C=C\CCO: 17.8
CC(C)(C)C/N=C/CO: 0.0

## C5H13BO2 (±0.4 kcal/mol)

OCCBCCCO: 97.1
CC(C)CCB(O)O: 0.0
COCBCCCO: 107.9
COCBCCOC: 117.4
CCC(C)(C)B(O)O: 1.4

## C7H13ClO (±0.4 kcal/mol)

CC(C)C[C@@H](C=O)CCl: 1.3
CC(C)(C)C[C@@H](Cl)C=O: 0.6
CC(C)[C@@H](C=O)CCCl: 0.0
C=CCCC[C@@H](Cl)CO: 12.0

## C12H10O4 (±0.3 kcal/mol)

O=C(/C=C\[C@@H](O)c1ccco1)c1ccco1: 0.0
O=C(/C=C/[C@@H](O)c1ccco1)c1ccco1: 0.3

## C19H29NS (±0.3 kcal/mol)

C(#C[C@@]12CCCC[C@@]13CCS[C@@H]3NCC2)C1CCCCC1: 8.6
C(#C[C@@]12CCCC[C@]13CCS[C@@H]3NCC2)C1CCCCC1: 0.0
C(#C[C@@]12CCCC[C@]13CCS[C@H]3NCC2)C1CCCCC1: 26.8
C(#C[C@@]12CCCC[C@@]13CCS[C@H]3NCC2)C1CCCCC1: 6.7

## C5H10O2Si (±0.18 kcal/mol)

C/C=C/C(=O)OC[SiH3]: 0.0
C/C=C\C(=O)OC[SiH3]: 1.8